**Computed heats of reaction (gas phase, 298.15 K, ±0.03 eV)**

reaction: type, heat of reaction (eV), Gibbs energy of reaction (eV), log10 K
- COP(=O)(OC)OCc1ccncc1 + C ⇌ COP(=O)(OC)OC + Cc1ccncc1: exchange of groups with methane, 0.164, 0.014, -0.2
- COc1ccc(COP(=O)(OC)OC)cc1 + O ⇌ COP(=O)(O)OC + COc1ccc(CO)cc1: hydrolysis of the phosphate, 0.181, 0.038, -0.7
- C#CCCOP(OC)OC + C ⇌ C#CC + CCOP(OC)OC: exchange of groups with methane, 0.076, 0.017, -0.3
- C=C(C)COP(OC)OC + Br ⇌ COP(OC)OCC(C)(C)Br: addition of hydrogen bromide to the C=C bond, -0.883, -0.394, 6.7
- CCCOP(OC)OC + C ⇌ CCC + COP(OC)OC: exchange of groups with methane, 0.270, 0.173, -2.9
- COP(OC)OCBr + ClCl ⇌ COP(OCCl)OCBr + Cl: chlorination of a saturated carbon, -1.267, -1.226, 20.7